Computed isomers of C10H9F3O (gas phase, 298.15 K, ±0.01 eV)

isomer,ΔH relative to the lowest isomer listed (eV)
CO/C=C\c1cccc(C(F)(F)F)c1,0.017
CO/C=C/c1cccc(C(F)(F)F)c1,0.000